# Proton affinities, computed (gas phase, 298.15 K, ±1.9 kJ/mol)

## ONc1cc[nH]c1

| ion formed | atom | proton affinity (kJ/mol) |
| --- | --- | --- |
| O[NH2+]c1cc[nH]c1 | N | 897 |

## ONc1cccc(O)c1

| ion formed | atom | proton affinity (kJ/mol) |
| --- | --- | --- |
| O[NH2+]c1cccc(O)c1 | N | 870 |
| ONc1cccc([OH2+])c1 | O | 758 |

## ONc1ccccc1O

| ion formed | atom | proton affinity (kJ/mol) |
| --- | --- | --- |
| O[NH2+]c1ccccc1O | N | 887 |
| ONc1ccccc1[OH2+] | O | 800 |

## ONc1cccs1

| ion formed | atom | proton affinity (kJ/mol) |
| --- | --- | --- |
| O[NH2+]c1cccs1 | N | 852 |

## ONc1ccns1

| ion formed | atom | proton affinity (kJ/mol) |
| --- | --- | --- |
| ONc1cc[nH+]s1 | N | 918 |
| O[NH2+]c1ccns1 | N | 804 |

## ONc1cn[nH]c1S

| ion formed | atom | proton affinity (kJ/mol) |
| --- | --- | --- |
| ONc1c[nH+][nH]c1S | N | 900 |
| O[NH2+]c1cn[nH]c1S | N | 860 |
| ONc1cn[nH]c1[SH2+] | S | 764 |